**Computed electron affinities of radicals (gas phase, 298.15 K, from a machine-learned potential, ±0.019 eV)**

| radical | anion | electron affinity (eV) |
| --- | --- | --- |
| [NH]Cc1ncno1 | [NH-]Cc1ncno1 | 1.428 |